**Calculated reaction thermochemistry (isolated molecules, 298.15 K, machine-learned potential, ±0.7 kcal/mol)**

| reaction | reaction enthalpy (kcal/mol) | ΔG (kcal/mol) |
| --- | --- | --- |
| CC(=O)CC(=O)OC(C)C + methanol (CO) ⇌ COC(C)(O)CC(=O)OC(C)C | -13.2 | 0.9 |
| CC(=O)CC(=O)OC(C)C + methane (C) ⇌ ethane (CC) + CC(C)OC(=O)CC=O | 10.1 | 8.9 |
| CC(=O)CC(=O)OC(C)C + water (O) ⇌ CC(C)OC(=O)CC(C)(O)O | -9.6 | 2.9 |
| CC(=O)CC(=O)OC(C)C + methylamine (CN) ⇌ CN=C(C)CC(=O)OC(C)C + water (O) | -1.4 | -0.3 |